# Computed vibrations (gas phase, harmonic)

## O=C(/C=C\CF)CCCl, C6H8ClFO

Vibrational wavenumbers, cm⁻¹: 22, 78, 86, 86, 154, 184, 267, 331, 341, 358, 538, 567, 687, 727, 794, 797, 900, 977, 1020, 1048, 1053, 1066, 1072, 1128, 1157, 1225, 1259, 1283, 1307, 1366, 1386, 1451, 1465, 1479, 1500, 1669, 1738, 3044, 3076, 3084, 3113, 3124, 3172, 3175, 3191
Zero-point energy: 82.3 kcal/mol
Entropy at 298.15 K (vibrations below 60 cm^-1 counted as 60): 419.1 J/(mol K)
Rotational constants (GHz): 6.514, 0.401, 0.380

## O=C(/C=C/CF)Cc1ccc(F)cc1, C11H10F2O

Vibrational wavenumbers, cm⁻¹: 20, 27, 41, 77, 112, 136, 182, 226, 254, 281, 339, 400, 422, 424, 462, 520, 578, 628, 646, 677, 731, 762, 827, 832, 849, 875, 900, 950, 958, 964, 981, 994, 1036, 1053, 1099, 1122, 1136, 1178, 1218, 1225, 1267, 1276, 1297, 1305, 1321, 1332, 1348, 1423, 1450, 1478, 1500, 1552, 1644, 1659, 1698, 1754, 3045, 3058, 3088, 3124, 3165, 3182, 3183, 3196, 3217, 3218
Zero-point energy: 115.7 kcal/mol
Entropy at 298.15 K (vibrations below 60 cm^-1 counted as 60): 479.3 J/(mol K)
Rotational constants (GHz): 1.008, 0.345, 0.293

## O=C(/C=C/CF)Cc1ccccc1, C11H11FO

Vibrational wavenumbers, cm⁻¹: 21, 29, 43, 83, 123, 144, 226, 230, 255, 310, 397, 410, 473, 519, 587, 627, 643, 684, 713, 768, 792, 859, 861, 901, 930, 952, 960, 990, 995, 1007, 1019, 1050, 1053, 1090, 1120, 1136, 1174, 1200, 1217, 1225, 1277, 1298, 1306, 1330, 1342, 1366, 1423, 1477, 1489, 1500, 1533, 1633, 1653, 1698, 1755, 3044, 3055, 3087, 3123, 3164, 3172, 3174, 3188, 3196, 3197, 3209
Zero-point energy: 120.8 kcal/mol
Entropy at 298.15 K (vibrations below 60 cm^-1 counted as 60): 462.7 J/(mol K)
Rotational constants (GHz): 1.168, 0.446, 0.370

## O=C(/C=C\CF)Cc1ccccc1, C11H11FO

Vibrational wavenumbers, cm⁻¹: 18, 28, 38, 78, 150, 153, 205, 305, 329, 347, 363, 410, 462, 512, 540, 627, 638, 700, 710, 745, 789, 840, 861, 864, 933, 950, 978, 990, 1008, 1019, 1046, 1050, 1052, 1064, 1095, 1131, 1174, 1201, 1222, 1224, 1243, 1257, 1303, 1334, 1364, 1369, 1447, 1475, 1480, 1489, 1533, 1633, 1652, 1669, 1738, 3053, 3075, 3120, 3124, 3170, 3171, 3174, 3188, 3191, 3197, 3209
Zero-point energy: 120.8 kcal/mol
Entropy at 298.15 K (vibrations below 60 cm^-1 counted as 60): 458.4 J/(mol K)
Rotational constants (GHz): 1.672, 0.356, 0.344

## O=C(/C=C/CF)Cc1ccncc1, C10H10FNO

Vibrational wavenumbers, cm⁻¹: 20, 26, 43, 85, 124, 144, 227, 229, 255, 308, 383, 397, 483, 525, 588, 640, 678, 688, 759, 799, 818, 878, 887, 900, 950, 960, 981, 994, 1005, 1008, 1054, 1092, 1095, 1117, 1135, 1213, 1230, 1244, 1267, 1277, 1298, 1310, 1338, 1372, 1423, 1446, 1478, 1500, 1531, 1611, 1645, 1697, 1756, 3045, 3058, 3088, 3127, 3166, 3172, 3174, 3190, 3193, 3195
Zero-point energy: 113.4 kcal/mol
Entropy at 298.15 K (vibrations below 60 cm^-1 counted as 60): 461.1 J/(mol K)
Rotational constants (GHz): 1.169, 0.447, 0.374

## O=C(/C=C\CF)Cc1ccncc1, C10H10FNO

Vibrational wavenumbers, cm⁻¹: 20, 26, 33, 80, 151, 155, 203, 304, 328, 346, 362, 383, 467, 522, 538, 638, 676, 702, 744, 784, 816, 853, 879, 888, 951, 976, 982, 1006, 1008, 1047, 1052, 1066, 1092, 1100, 1127, 1223, 1227, 1237, 1244, 1258, 1271, 1309, 1368, 1372, 1445, 1449, 1476, 1479, 1531, 1611, 1645, 1667, 1739, 3058, 3074, 3123, 3124, 3171, 3172, 3174, 3189, 3191, 3192
Zero-point energy: 113.4 kcal/mol
Entropy at 298.15 K (vibrations below 60 cm^-1 counted as 60): 456.9 J/(mol K)
Rotational constants (GHz): 1.715, 0.352, 0.341